## Calculated conformers (isolated molecules, atoms numbered as in the SMILES, hydrogens last, from a machine-learned potential, ±0.1 kcal/mol)

### C=C/C=N\OC(=O)Cc1ccc(C)cc1

conformer: shape | energy above the lowest (kcal/mol)
1: C1-C2-C3-N4 177°; C3-N4-O5-C6 164°; N4-O5-C6-O7 -3°; O5-C6-C8-C9 58°; C6-C8-C9-C10 73° | 0.00
2: C1-C2-C3-N4 -180°; C3-N4-O5-C6 164°; N4-O5-C6-O7 -3°; O5-C6-C8-C9 40°; C6-C8-C9-C10 -100° | 0.01
3: C1-C2-C3-N4 179°; C3-N4-O5-C6 163°; N4-O5-C6-O7 -5°; O5-C6-C8-C9 43°; C6-C8-C9-C10 76° | 0.02
4: C1-C2-C3-N4 178°; C3-N4-O5-C6 176°; N4-O5-C6-O7 1°; O5-C6-C8-C9 84°; C6-C8-C9-C10 -113° | 0.10
5: C1-C2-C3-N4 -180°; C3-N4-O5-C6 -180°; N4-O5-C6-O7 -180°; O5-C6-C8-C9 180°; C6-C8-C9-C10 90° | 0.23

### C=CCC(=O)O/N=C/Br

1: C1-C2-C3-C4 127°; C2-C3-C4-O5 2°; C3-C4-O6-N7 -1°; C4-O6-N7-C8 179° | 0.00
2: C1-C2-C3-C4 128°; C2-C3-C4-O5 14°; C3-C4-O6-N7 -178°; C4-O6-N7-C8 180° | 0.01
3: C1-C2-C3-C4 131°; C2-C3-C4-O5 27°; C3-C4-O6-N7 -173°; C4-O6-N7-C8 -169° | 0.03
4: C1-C2-C3-C4 121°; C2-C3-C4-O5 71°; C3-C4-O6-N7 177°; C4-O6-N7-C8 180° | 0.28
5: C1-C2-C3-C4 -115°; C2-C3-C4-O5 114°; C3-C4-O6-N7 178°; C4-O6-N7-C8 -178° | 0.42